Geometry and vibrations (calculated, gas phase, Å, at the energy minimum):

**Nc1cnc(C(=O)c2nc(/C=N/O)ncc2Cl)nc1[N+](=O)[O-], C10H6ClN7O4**

Vibrational wavenumbers, cm⁻¹: 8, 22, 29, 38, 46, 74, 98, 116, 124, 144, 148, 178, 201, 236, 292, 306, 321, 339, 352, 368, 388, 397, 431, 448, 455, 468, 496, 523, 552, 562, 591, 648, 672, 701, 713, 749, 776, 790, 811, 827, 842, 900, 940, 944, 956, 970, 998, 1017, 1054, 1112, 1159, 1202, 1244, 1256, 1275, 1298, 1341, 1357, 1383, 1400, 1431, 1445, 1482, 1493, 1567, 1578, 1579, 1598, 1630, 1659, 1678, 1774, 3152, 3162, 3190, 3597, 3741, 3837
Zero-point energy: 464.6 kJ/mol
Entropy at 298.15 K (vibrations below 60 cm^-1 counted as 60): 608.2 J/(mol K)
Rotational constants (GHz): 0.301, 0.192, 0.153

28
Nc1cnc(C(=O)c2nc(/C=N/O)ncc2Cl)nc1[N+](=O)[O-] C10H6ClN7O4
C -0.9833 1.4533 2.8621
O -2.8321 -1.2044 -4.1055
H -0.6180 3.5790 2.7240
C -0.7994 -1.5415 -3.3733
H -0.8198 -2.4343 -3.9884
N 1.3928 -2.1825 -2.7662
N 0.2293 0.2320 1.1963
C -0.3820 2.6104 2.2959
O -0.6764 -2.0380 2.1067
N -1.8214 1.5765 3.9081
H -3.5092 -0.5365 -3.9754
C 2.6937 -0.8663 -1.2796
N -1.7940 -0.7448 -3.3029
H 3.3090 -2.7101 -2.1973
N 0.4889 -0.1845 -1.8382
C 1.6817 1.2939 -0.3781
C 2.5207 -1.9764 -2.0928
Cl 4.1522 -0.6374 -0.4046
H -2.0477 2.4889 4.2539
O 2.4482 2.1793 -0.6613
O -1.9032 -1.0471 3.5932
C -0.5935 0.2676 2.2257
C 0.7174 1.3782 0.7620
H -2.2651 0.7574 4.2803
N -1.0881 -1.0477 2.6654
C 1.6246 0.0180 -1.1817
N 0.4489 2.5883 1.2830
C 0.4257 -1.2715 -2.6110

**C#C/C=C/[C@@H]1CCC[C@@](NN)(C(N)=O)N1, C10H16N4O**

Vibrational wavenumbers, cm⁻¹: 36, 59, 82, 113, 124, 139, 155, 196, 236, 258, 292, 310, 319, 331, 343, 371, 391, 426, 453, 491, 517, 548, 571, 614, 624, 652, 660, 677, 732, 769, 827, 846, 850, 860, 883, 947, 965, 975, 992, 1022, 1034, 1045, 1078, 1104, 1119, 1140, 1158, 1176, 1190, 1226, 1266, 1289, 1319, 1322, 1324, 1347, 1370, 1383, 1387, 1396, 1400, 1478, 1489, 1502, 1517, 1518, 1588, 1657, 1674, 1752, 2157, 3029, 3041, 3043, 3053, 3089, 3091, 3103, 3150, 3195, 3463, 3466, 3477, 3480, 3585, 3586, 3732
Zero-point energy: 691.7 kJ/mol
Entropy at 298.15 K (vibrations below 60 cm^-1 counted as 60): 508.7 J/(mol K)
Rotational constants (GHz): 1.010, 0.381, 0.330

31
C#C/C=C/[C@@H]1CCC[C@@](NN)(C(N)=O)N1 C10H16N4O
H 1.3483 0.7169 -0.6228
C -2.2384 1.6845 -3.0394
H -0.4010 1.0196 2.3312
H -1.2988 -2.8743 1.1702
C -0.9543 -1.9149 0.7835
H 4.0257 0.0068 1.8772
H 0.7896 2.6742 1.6481
H -1.2617 -2.4361 -1.2987
H 0.3437 -2.8062 -0.6732
C -3.0998 2.4825 -3.3233
H -1.6823 0.5190 -0.6962
O 1.9235 0.8621 2.9713
C 2.0100 0.2618 1.9115
H -3.8611 3.1813 -3.5653
C -1.2105 0.7455 -2.7301
H 0.5833 -0.9635 -2.1475
N 1.0989 -0.2136 -0.2998
H -1.8004 -1.2282 0.8242
N 3.1681 -0.1907 1.3960
C 0.1791 -1.3875 1.6507
C 0.7404 -0.0764 1.0998
H 0.9890 -2.1193 1.6812
C 0.0684 -0.7545 -1.2066
C -0.4655 -2.0719 -0.6495
H -0.1453 -1.2171 2.6785
H -0.4669 2.8130 0.5923
C -1.0349 0.2210 -1.5099
N 0.2986 2.2227 0.8837
H -0.5491 0.4628 -3.5416
N -0.2532 0.9761 1.3274
H 3.1563 -0.5958 0.4770